## Geometry and vibrations (calculated, isolated molecules, Å, at the energy minimum)

### O=S(=O)(Nc1ccccn1)c1nn[nH]n1, C6H6N6O2S

Frequencies (harmonic, cm-1): 22, 27, 30, 126, 148, 173, 225, 292, 320, 351, 380, 414, 420, 517, 559, 586, 620, 628, 650, 674, 733, 757, 762, 792, 846, 905, 957, 986, 1009, 1015, 1028, 1053, 1072, 1115, 1120, 1171, 1194, 1213, 1253, 1260, 1297, 1314, 1328, 1399, 1419, 1463, 1482, 1507, 1518, 1630, 1644, 3186, 3199, 3220, 3239, 3554, 3648
Zero-point energy: 380 kJ/mol
Entropy at 298.15 K (vibrations below 60 cm^-1 counted as 60): 460.0 J/(mol K)
Rotational constants (GHz): 0.852, 0.453, 0.378

21
O=S(=O)(Nc1ccccn1)c1nn[nH]n1 C6H6N6O2S
O 1.3270 0.6975 -2.3704
S 0.1453 1.3390 -1.9222
O -0.5492 2.3014 -2.6971
N -0.9596 0.2149 -1.5141
C -0.7387 -0.8201 -0.5766
C 0.4955 -1.4502 -0.4216
C 0.5780 -2.4560 0.5285
C -0.5504 -2.8055 1.2609
C -1.7296 -2.1221 1.0067
N -1.8300 -1.1361 0.1118
C 0.5511 2.0895 -0.3752
N -0.3768 2.6743 0.4163
N 0.2711 3.1014 1.4651
N 1.5339 2.7622 1.2661
N 1.7717 2.1221 0.1372
H -1.8958 0.5961 -1.4497
H 1.3411 -1.1681 -1.0276
H 1.5162 -2.9691 0.6838
H -0.5209 -3.5882 2.0033
H -2.6375 -2.3616 1.5432
H 2.2575 2.9785 1.9317

### O=S(=O)(Nc1ccccn1)c1occ2ccccc12, C13H10N2O3S

Frequencies (harmonic, cm-1): 15, 27, 33, 89, 128, 148, 174, 206, 250, 261, 303, 339, 356, 378, 414, 439, 479, 517, 541, 558, 562, 576, 610, 629, 636, 662, 679, 732, 751, 756, 758, 786, 791, 845, 857, 900, 910, 942, 977, 984, 999, 1000, 1009, 1013, 1021, 1071, 1119, 1148, 1161, 1169, 1181, 1194, 1205, 1259, 1273, 1288, 1296, 1316, 1391, 1401, 1418, 1440, 1451, 1480, 1497, 1517, 1581, 1584, 1629, 1645, 1686, 3183, 3187, 3197, 3197, 3210, 3219, 3225, 3236, 3284, 3563
Zero-point energy: 562 kJ/mol
Entropy at 298.15 K (vibrations below 60 cm^-1 counted as 60): 511.0 J/(mol K)
Rotational constants (GHz): 0.485, 0.316, 0.254

29
O=S(=O)(Nc1ccccn1)c1occ2ccccc12 C13H10N2O3S
O -1.6460 2.2606 -0.7763
S -2.3296 1.1519 -0.2013
O -3.6504 1.2566 0.3100
N -2.4136 -0.0505 -1.3149
C -1.2866 -0.6727 -1.8875
C -0.1228 0.0292 -2.2030
C 0.9198 -0.6866 -2.7674
C 0.7648 -2.0460 -3.0158
C -0.4436 -2.6354 -2.6791
N -1.4552 -1.9723 -2.1118
C -1.2585 0.5605 1.0243
O -1.6620 -0.5295 1.7256
C -0.6656 -0.8727 2.5660
C 0.3959 -0.0160 2.4197
C 1.6770 0.0765 3.0388
C 2.5109 1.0734 2.6347
C 2.1244 2.0147 1.6218
C 0.9097 1.9627 1.0070
C 0.0130 0.9278 1.4010
H -3.1540 -0.7092 -1.1093
H -0.0550 1.0900 -2.0232
H 1.8404 -0.1814 -3.0224
H 1.5540 -2.6316 -3.4617
H -0.6159 -3.6880 -2.8592
H -0.8523 -1.7237 3.1945
H 1.9713 -0.6271 3.8042
H 3.4886 1.1706 3.0842
H 2.8249 2.7908 1.3474
H 0.6165 2.6773 0.2535

### O=S(=O)(Nc1cccnc1)[C@@H]1CCCC[C@@H]2NCC[C@@H]21, C14H21N3O2S

Frequencies (harmonic, cm-1): 19, 33, 35, 65, 85, 127, 145, 179, 191, 208, 246, 254, 278, 306, 312, 326, 352, 380, 404, 413, 445, 502, 509, 534, 541, 565, 600, 618, 636, 660, 666, 721, 751, 778, 806, 834, 845, 857, 866, 882, 899, 913, 936, 938, 961, 964, 969, 992, 997, 1015, 1038, 1055, 1064, 1074, 1087, 1108, 1136, 1141, 1153, 1169, 1180, 1191, 1212, 1226, 1240, 1245, 1249, 1270, 1275, 1285, 1295, 1311, 1325, 1341, 1342, 1346, 1368, 1378, 1387, 1391, 1397, 1406, 1411, 1418, 1428, 1445, 1481, 1482, 1489, 1492, 1500, 1503, 1518, 1526, 1626, 1637, 2933, 2962, 3009, 3018, 3030, 3038, 3046, 3057, 3066, 3081, 3086, 3091, 3099, 3100, 3133, 3174, 3182, 3208, 3210, 3520, 3582
Zero-point energy: 920 kJ/mol
Entropy at 298.15 K (vibrations below 60 cm^-1 counted as 60): 559.5 J/(mol K)
Rotational constants (GHz): 0.523, 0.239, 0.199

41
O=S(=O)(Nc1cccnc1)[C@@H]1CCCC[C@@H]2NCC[C@@H]21 C14H21N3O2S
O -1.6451 -2.7566 0.1984
S -0.9013 -1.8427 1.0051
O 0.0457 -2.3060 1.9662
N -2.0590 -0.9806 1.8185
C -1.7449 0.1904 2.5475
C -2.4134 1.3814 2.2864
C -2.0976 2.5005 3.0425
C -1.1088 2.3913 4.0116
N -0.4569 1.2546 4.2681
C -0.7806 0.1737 3.5587
C -0.0706 -0.6312 -0.0210
C -1.0200 -0.0515 -1.0705
C -0.7568 1.4305 -1.3199
C 0.5564 1.7241 -2.0322
C 1.8152 1.2297 -1.3216
C 2.0959 -0.2703 -1.3980
N 1.9460 -0.7942 -2.7559
C 2.0099 -2.2442 -2.6036
C 1.0371 -2.4761 -1.4543
C 1.2330 -1.2420 -0.5448
H -2.9098 -0.9318 1.2769
H -3.1636 1.4276 1.5070
H -2.6001 3.4419 2.8760
H -0.8296 3.2467 4.6120
H -0.2583 -0.7443 3.7876
H 0.1839 0.1480 0.7053
H -2.0539 -0.1728 -0.7420
H -0.9261 -0.6122 -2.0006
H -0.7832 1.9598 -0.3613
H -1.5754 1.8329 -1.9202
H 0.5272 1.2850 -3.0302
H 0.6410 2.8050 -2.1601
H 1.8097 1.5383 -0.2717
H 2.6740 1.7348 -1.7712
H 3.1296 -0.4116 -1.0478
H 2.6744 -0.4439 -3.3654
H 1.7111 -2.7465 -3.5217
H 3.0150 -2.5916 -2.3272
H 0.0196 -2.5142 -1.8382
H 1.2185 -3.4064 -0.9210
H 1.8118 -1.5255 0.3327